**Bond lengths and angles, calculated (gas phase, atoms numbered as in the SMILES, hydrogens last)**

CP(C)CC(=O)C=[N+]=[N-]

{"bond": "C1-P2", "length_angstrom": 1.832}
{"bond": "P2-C3", "length_angstrom": 1.838}
{"bond": "P2-C4", "length_angstrom": 1.865}
{"bond": "C4-C5", "length_angstrom": 1.501}
{"bond": "C5=O6", "length_angstrom": 1.222}
{"bond": "C5-C7", "length_angstrom": 1.454}
{"bond": "C7=N8", "length_angstrom": 1.313}
{"bond": "N8=N9", "length_angstrom": 1.126}

{"angle": "C1-P2-C3", "value_degrees": 99.2}
{"angle": "C1-P2-C4", "value_degrees": 100.5}
{"angle": "C3-P2-C4", "value_degrees": 101.5}
{"angle": "P2-C4-C5", "value_degrees": 114.4}
{"angle": "C4-C5-O6", "value_degrees": 122.6}
{"angle": "C4-C5-C7", "value_degrees": 115.4}
{"angle": "O6-C5-C7", "value_degrees": 121.9}
{"angle": "C5-C7-N8", "value_degrees": 116.0}
{"angle": "C7-N8-N9", "value_degrees": 175.5}

O=C(Cc1ccc(F)cc1)OC[N+](=O)[O-]

{"bond": "O1=C2", "length_angstrom": 1.197}
{"bond": "C2-C3", "length_angstrom": 1.502}
{"bond": "C3-C4", "length_angstrom": 1.511}
{"bond": "C4:C5", "length_angstrom": 1.392}
{"bond": "C5:C6", "length_angstrom": 1.391}
{"bond": "C6:C7", "length_angstrom": 1.382}
{"bond": "C7-F8", "length_angstrom": 1.342}
{"bond": "C7:C9", "length_angstrom": 1.384}
{"bond": "C9:C10", "length_angstrom": 1.389}
{"bond": "C2-O11", "length_angstrom": 1.370}
{"bond": "O11-C12", "length_angstrom": 1.385}
{"bond": "C12-N13", "length_angstrom": 1.513}
{"bond": "N13=O14", "length_angstrom": 1.213}
{"bond": "N13-O15", "length_angstrom": 1.219}
{"bond": "C10:C4", "length_angstrom": 1.395}

{"angle": "O1-C2-C3", "value_degrees": 126.7}
{"angle": "O1-C2-O11", "value_degrees": 122.7}
{"angle": "C3-C2-O11", "value_degrees": 110.6}
{"angle": "C2-C3-C4", "value_degrees": 110.1}
{"angle": "C3-C4-C5", "value_degrees": 121.0}
{"angle": "C3-C4-C10", "value_degrees": 119.9}
{"angle": "C5-C4-C10", "value_degrees": 119.1}
{"angle": "C4-C5-C6", "value_degrees": 120.8}
{"angle": "C5-C6-C7", "value_degrees": 118.4}
{"angle": "C6-C7-F8", "value_degrees": 118.9}
{"angle": "C6-C7-C9", "value_degrees": 122.3}
{"angle": "F8-C7-C9", "value_degrees": 118.8}
{"angle": "C7-C9-C10", "value_degrees": 118.4}
{"angle": "C9-C10-C4", "value_degrees": 120.8}

N#Cc1cc2ccccc2o1

{"bond": "N1#C2", "length_angstrom": 1.158}
{"bond": "C2-C3", "length_angstrom": 1.419}
{"bond": "C3:C4", "length_angstrom": 1.356}
{"bond": "C4:C5", "length_angstrom": 1.435}
{"bond": "C5:C6", "length_angstrom": 1.400}
{"bond": "C6:C7", "length_angstrom": 1.383}
{"bond": "C7:C8", "length_angstrom": 1.405}
{"bond": "C8:C9", "length_angstrom": 1.386}
{"bond": "C9:C10", "length_angstrom": 1.386}
{"bond": "C10:O11", "length_angstrom": 1.363}
{"bond": "O11:C3", "length_angstrom": 1.369}
{"bond": "C10:C5", "length_angstrom": 1.397}

{"angle": "N1-C2-C3", "value_degrees": 178.8}
{"angle": "C2-C3-C4", "value_degrees": 130.5}
{"angle": "C2-C3-O11", "value_degrees": 116.8}
{"angle": "C4-C3-O11", "value_degrees": 112.7}
{"angle": "C3-C4-C5", "value_degrees": 105.5}
{"angle": "C4-C5-C6", "value_degrees": 135.2}
{"angle": "C4-C5-C10", "value_degrees": 105.5}
{"angle": "C6-C5-C10", "value_degrees": 119.2}
{"angle": "C5-C6-C7", "value_degrees": 118.0}
{"angle": "C6-C7-C8", "value_degrees": 121.4}
{"angle": "C7-C8-C9", "value_degrees": 121.6}
{"angle": "C8-C9-C10", "value_degrees": 116.0}
{"angle": "C9-C10-O11", "value_degrees": 125.4}
{"angle": "C9-C10-C5", "value_degrees": 123.8}

CS(=O)(=O)C/C=C/C(=O)CC=O

{"bond": "C1-S2", "length_angstrom": 1.763}
{"bond": "S2=O3", "length_angstrom": 1.435}
{"bond": "S2=O4", "length_angstrom": 1.432}
{"bond": "S2-C5", "length_angstrom": 1.791}
{"bond": "C5-C6", "length_angstrom": 1.488}
{"bond": "C6=C7", "length_angstrom": 1.336}
{"bond": "C7-C8", "length_angstrom": 1.475}
{"bond": "C8=O9", "length_angstrom": 1.214}
{"bond": "C8-C10", "length_angstrom": 1.516}
{"bond": "C10-C11", "length_angstrom": 1.510}
{"bond": "C11=O12", "length_angstrom": 1.206}

{"angle": "C1-S2-O3", "value_degrees": 108.2}
{"angle": "C1-S2-O4", "value_degrees": 108.9}
{"angle": "C1-S2-C5", "value_degrees": 104.0}
{"angle": "O3-S2-O4", "value_degrees": 120.3}
{"angle": "O3-S2-C5", "value_degrees": 106.8}
{"angle": "O4-S2-C5", "value_degrees": 107.4}
{"angle": "S2-C5-C6", "value_degrees": 110.6}
{"angle": "C5-C6-C7", "value_degrees": 123.6}
{"angle": "C6-C7-C8", "value_degrees": 124.0}
{"angle": "C7-C8-O9", "value_degrees": 120.4}
{"angle": "C7-C8-C10", "value_degrees": 119.4}
{"angle": "O9-C8-C10", "value_degrees": 120.1}
{"angle": "C8-C10-C11", "value_degrees": 113.1}
{"angle": "C10-C11-O12", "value_degrees": 124.5}

CS(=O)(=O)C/C=C\C(=O)CC=O

{"bond": "C1-S2", "length_angstrom": 1.763}
{"bond": "S2=O3", "length_angstrom": 1.433}
{"bond": "S2=O4", "length_angstrom": 1.435}
{"bond": "S2-C5", "length_angstrom": 1.791}
{"bond": "C5-C6", "length_angstrom": 1.490}
{"bond": "C6=C7", "length_angstrom": 1.341}
{"bond": "C7-C8", "length_angstrom": 1.480}
{"bond": "C8=O9", "length_angstrom": 1.216}
{"bond": "C8-C10", "length_angstrom": 1.514}
{"bond": "C10-C11", "length_angstrom": 1.510}
{"bond": "C11=O12", "length_angstrom": 1.206}

{"angle": "C1-S2-O3", "value_degrees": 108.5}
{"angle": "C1-S2-O4", "value_degrees": 108.6}
{"angle": "C1-S2-C5", "value_degrees": 104.0}
{"angle": "O3-S2-O4", "value_degrees": 120.0}
{"angle": "O3-S2-C5", "value_degrees": 107.1}
{"angle": "O4-S2-C5", "value_degrees": 107.5}
{"angle": "S2-C5-C6", "value_degrees": 111.0}
{"angle": "C5-C6-C7", "value_degrees": 126.8}
{"angle": "C6-C7-C8", "value_degrees": 126.1}
{"angle": "C7-C8-O9", "value_degrees": 124.3}
{"angle": "C7-C8-C10", "value_degrees": 115.6}
{"angle": "O9-C8-C10", "value_degrees": 120.0}
{"angle": "C8-C10-C11", "value_degrees": 110.9}
{"angle": "C10-C11-O12", "value_degrees": 123.6}

COc1cccc(CCCO)c1

{"bond": "C1-O2", "length_angstrom": 1.413}
{"bond": "O2-C3", "length_angstrom": 1.361}
{"bond": "C3:C4", "length_angstrom": 1.395}
{"bond": "C4:C5", "length_angstrom": 1.385}
{"bond": "C5:C6", "length_angstrom": 1.393}
{"bond": "C6:C7", "length_angstrom": 1.390}
{"bond": "C7-C8", "length_angstrom": 1.505}
{"bond": "C8-C9", "length_angstrom": 1.532}
{"bond": "C9-C10", "length_angstrom": 1.512}
{"bond": "C10-O11", "length_angstrom": 1.426}
{"bond": "C7:C12", "length_angstrom": 1.398}
{"bond": "C12:C3", "length_angstrom": 1.392}

{"angle": "C1-O2-C3", "value_degrees": 116.9}
{"angle": "O2-C3-C4", "value_degrees": 115.7}
{"angle": "O2-C3-C12", "value_degrees": 124.1}
{"angle": "C4-C3-C12", "value_degrees": 120.2}
{"angle": "C3-C4-C5", "value_degrees": 119.5}
{"angle": "C4-C5-C6", "value_degrees": 120.6}
{"angle": "C5-C6-C7", "value_degrees": 120.1}
{"angle": "C6-C7-C8", "value_degrees": 120.8}
{"angle": "C6-C7-C12", "value_degrees": 119.4}
{"angle": "C8-C7-C12", "value_degrees": 119.8}
{"angle": "C7-C8-C9", "value_degrees": 112.5}
{"angle": "C8-C9-C10", "value_degrees": 113.3}
{"angle": "C9-C10-O11", "value_degrees": 108.1}
{"angle": "C7-C12-C3", "value_degrees": 120.2}